# Bonds broken and formed (computed, isolated molecules, 298.15 K, bond dissociation enthalpies in kJ/mol, ±3 kJ/mol)

C=C(C=Cc1cccs1)OC(F)(F)F + water, O → C=C(O)OC(F)(F)F + 2-vinylthiophene, C=Cc1cccs1
Broken: C-C in C=C(C=Cc1cccs1)OC(F)(F)F 497.4, O-H in water, O 496.4
Formed: C-O in C=C(O)OC(F)(F)F 468.8, C-H in 2-vinylthiophene, C=Cc1cccs1 467.3
ΔH = 993.8 - 936.1 = 57.7 kJ/mol